Tautomers, computed (isolated molecules, 298.15 K, from a machine-learned potential, ±0.5 kcal/mol)

tautomer A: tautomer B; ΔH (A to B) (kcal/mol); ΔG (A to B) (kcal/mol); B at equilibrium (%)
C=CCNS(=O)(=O)C=C(O)O: C=CCNS(=O)(=O)CC(=O)O; -14.4; -14.6; >99
NC(S)=Cc1ccncc1: NC(=S)Cc1ccncc1; -10.8; -10.8; >99
N=C(S)C=C1C=CNC=C1: NC(=S)Cc1ccncc1; -22.1; -21.9; >99
NC(=S)C=C1C=CNC=C1: NC(=S)Cc1ccncc1; -15.2; -15.4; >99
N=C(S)Cc1ccncc1: NC(=S)Cc1ccncc1; -8.4; -8.1; >99
N#Cc1ccc(C2CNN=N2)cc1: N#Cc1ccc(C2CN=NN2)cc1; -0.5; -0.3; 64
COC(=O)C=CNCN(C)C: COC(=O)CC=NCN(C)C; 3.1; 2.9; <1
COC(O)=CC=NCN(C)C: COC(=O)CC=NCN(C)C; -8.7; -10.2; >99